Geometry, computed (isolated molecules, Å, at the energy minimum):

22
C7H11BO3
H 2.027 0.854 -0.055
H -0.670 -3.096 0.872
C -0.308 -2.516 0.037
C 1.212 1.218 0.566
C -1.257 0.616 -1.886
H -1.981 -3.170 -1.279
H 3.433 2.267 1.512
O -1.005 0.716 -3.061
H -0.541 -2.507 -2.175
C -0.371 -0.093 -0.886
O 2.752 2.601 2.095
C -1.092 -2.560 -1.247
H -2.194 1.035 -1.473
H 0.534 -0.398 -1.413
C -1.109 -1.324 -0.395
O 0.457 2.585 2.540
B 1.497 2.164 1.769
C -0.028 0.823 0.250
H -0.859 1.176 0.855
H -2.017 -1.122 0.159
H 0.767 -2.436 -0.031
H 0.752 3.165 3.245
SMILES: O=C[C@@H](/C=C/B(O)O)C1CC1

28
C11H13BO3
H -1.749 -0.600 -1.353
H 2.065 1.312 -3.965
H 1.366 -1.139 -1.577
C 1.725 0.721 -0.692
C -0.342 -1.794 0.654
C 1.143 -1.353 0.606
H 1.365 -0.754 1.490
C -2.286 1.152 2.043
C -2.721 1.008 -0.317
C 1.431 -0.584 -0.643
H -3.208 1.383 -1.207
C -2.915 1.644 0.903
H 2.294 3.226 -1.268
O 1.891 0.756 -3.204
H -2.435 1.636 2.997
C 1.992 -2.601 0.664
C -1.468 0.031 1.957
H -3.554 2.513 0.969
C -1.901 -0.112 -0.399
H -0.479 -2.437 1.526
C -1.268 -0.614 0.736
B 1.969 1.460 -2.040
O 2.598 -2.963 1.641
H 1.772 1.260 0.251
H 2.007 -3.204 -0.264
H -0.984 -0.352 2.847
H -0.568 -2.389 -0.233
O 2.260 2.794 -2.121
SMILES: O=C[C@@H](/C=C/B(O)O)Cc1ccccc1